Enthalpies of homolysis, computed (gas phase, 298.15 K, from a machine-learned potential, ±0.5 kcal/mol)

CN(C)CS(=O)(=O)NCC(=O)O

bond,radicals formed,enthalpy of homolysis (kcal/mol)
N-S,CN(C)C[S](=O)=O + [NH]CC(=O)O,65.6
C-S,[CH2]N(C)C + O=C(O)CN[S](=O)=O,66.0
C-N,[CH3] + C[N]CS(=O)(=O)NCC(=O)O,79.6
C-N,C[N]C + [CH2]S(=O)(=O)NCC(=O)O,81.3
C-N,CN(C)CS([NH])(=O)=O + [CH2]C(=O)O,84.9
C-H,CN(C)CS(=O)(=O)N[CH]C(=O)O + [H],85.2
C-C,[CH2]NS(=O)(=O)CN(C)C + O=[C]O,86.8
C-H,CN(C)[CH]S(=O)(=O)NCC(=O)O + [H],93.3
C-H,[CH2]N(C)CS(=O)(=O)NCC(=O)O + [H],94.7
N-H,CN(C)CS(=O)(=O)[N]CC(=O)O + [H],104.5
O-H,CN(C)CS(=O)(=O)NCC([O])=O + [H],108.9
C-O,CN(C)CS(=O)(=O)NC[C]=O + [OH],109.4

CN(C)CS(=O)(=O)NCC(C)(C)C

bond,radicals formed,enthalpy of homolysis (kcal/mol)
C-S,[CH2]N(C)C + CC(C)(C)CN[S](=O)=O,65.8
N-S,CN(C)C[S](=O)=O + CC(C)(C)C[NH],66.3
C-N,[CH3] + C[N]CS(=O)(=O)NCC(C)(C)C,78.9
C-N,C[N]C + [CH2]S(=O)(=O)NCC(C)(C)C,81.3
C-C,[CH2]NS(=O)(=O)CN(C)C + C[C](C)C,83.1
C-C,C[C](C)CNS(=O)(=O)CN(C)C + [CH3],88.0
C-H,CN(C)[CH]S(=O)(=O)NCC(C)(C)C + [H],90.0
C-N,CN(C)CS([NH])(=O)=O + [CH2]C(C)(C)C,91.2
C-H,[CH2]N(C)CS(=O)(=O)NCC(C)(C)C + [H],92.5
C-H,CN(C)CS(=O)(=O)N[CH]C(C)(C)C + [H],96.5
N-H,CN(C)CS(=O)(=O)[N]CC(C)(C)C + [H],100.5
C-H,[CH2]C(C)(C)CNS(=O)(=O)CN(C)C + [H],102.1

CN(C)CS(=O)(=O)NCC1CC1

bond,radicals formed,enthalpy of homolysis (kcal/mol)
C-S,[CH2]N(C)C + O=[S](=O)NCC1CC1,65.5
N-S,CN(C)C[S](=O)=O + [NH]CC1CC1,66.5
C-N,[CH3] + C[N]CS(=O)(=O)NCC1CC1,79.6
C-N,C[N]C + [CH2]S(=O)(=O)NCC1CC1,81.5
C-N,CN(C)CS([NH])(=O)=O + [CH2]C1CC1,87.6
C-H,CN(C)[CH]S(=O)(=O)NCC1CC1 + [H],91.7
C-H,[CH2]N(C)CS(=O)(=O)NCC1CC1 + [H],92.0
C-H,CN(C)CS(=O)(=O)N[CH]C1CC1 + [H],93.3
C-C,[CH2]NS(=O)(=O)CN(C)C + [CH]1CC1,94.4
N-H,CN(C)CS(=O)(=O)[N]CC1CC1 + [H],101.6
C-H,CN(C)CS(=O)(=O)NC[C]1CC1 + [H],108.0
C-H,CN(C)CS(=O)(=O)NCC1[CH]C1 + [H],109.3

CN(C)CS(=O)(=O)NCC=O

bond,radicals formed,enthalpy of homolysis (kcal/mol)
N-S,CN(C)C[S](=O)=O + [NH]CC=O,67.4
C-S,[CH2]N(C)C + O=CCN[S](=O)=O,67.5
C-C,[CH2]NS(=O)(=O)CN(C)C + [CH]=O,79.6
C-N,[CH3] + C[N]CS(=O)(=O)NCC=O,79.6
C-H,CN(C)CS(=O)(=O)N[CH]C=O + [H],81.9
C-N,C[N]C + [CH2]S(=O)(=O)NCC=O,82.9
C-N,CN(C)CS([NH])(=O)=O + [CH2]C=O,83.7
C-H,CN(C)[CH]S(=O)(=O)NCC=O + [H],91.0
C-H,CN(C)CS(=O)(=O)NC[C]=O + [H],91.4
C-H,[CH2]N(C)CS(=O)(=O)NCC=O + [H],94.3
N-H,CN(C)CS(=O)(=O)[N]CC=O + [H],105.2

CN(C)CS(=O)(=O)NCCO

bond,radicals formed,enthalpy of homolysis (kcal/mol)
C-S,[CH2]N(C)C + O=[S](=O)NCCO,67.5
N-S,CN(C)C[S](=O)=O + [NH]CCO,67.7
C-N,[CH3] + C[N]CS(=O)(=O)NCCO,79.7
C-N,C[N]C + [CH2]S(=O)(=O)NCCO,83.5
C-C,[CH2]NS(=O)(=O)CN(C)C + [CH2]O,85.2
C-H,CN(C)[CH]S(=O)(=O)NCCO + [H],91.6
C-H,CN(C)CS(=O)(=O)NC[CH]O + [H],92.8
C-N,CN(C)CS([NH])(=O)=O + [CH2]CO,93.3
C-H,[CH2]N(C)CS(=O)(=O)NCCO + [H],96.0
C-H,CN(C)CS(=O)(=O)N[CH]CO + [H],96.1
C-O,[CH2]CNS(=O)(=O)CN(C)C + [OH],98.0
N-H,CN(C)CS(=O)(=O)[N]CCO + [H],102.4
O-H,CN(C)CS(=O)(=O)NCC[O] + [H],108.5

CN(C)CS(=O)(=O)NCCc1ccccc1

bond,radicals formed,enthalpy of homolysis (kcal/mol)
C-S,[CH2]N(C)C + O=[S](=O)NCCc1ccccc1,65.3
N-S,CN(C)C[S](=O)=O + [NH]CCc1ccccc1,67.1
C-C,[CH2]NS(=O)(=O)CN(C)C + [CH2]c1ccccc1,73.8
C-N,[CH3] + C[N]CS(=O)(=O)NCCc1ccccc1,81.2
C-N,C[N]C + [CH2]S(=O)(=O)NCCc1ccccc1,81.2
C-H,CN(C)CS(=O)(=O)NC[CH]c1ccccc1 + [H],91.1
C-H,CN(C)[CH]S(=O)(=O)NCCc1ccccc1 + [H],91.2
C-N,CN(C)CS([NH])(=O)=O + [CH2]Cc1ccccc1,91.3
C-H,CN(C)CS(=O)(=O)N[CH]Cc1ccccc1 + [H],93.1
C-H,[CH2]N(C)CS(=O)(=O)NCCc1ccccc1 + [H],93.2
N-H,CN(C)CS(=O)(=O)[N]CCc1ccccc1 + [H],100.2
C-C,[CH2]CNS(=O)(=O)CN(C)C + [c]1ccccc1,104.3
C-H,CN(C)CS(=O)(=O)NCCc1[c]cccc1 + [H],112.5
C-H,CN(C)CS(=O)(=O)NCCc1c[c]ccc1 + [H],112.7
C-H,CN(C)CS(=O)(=O)NCCc1cc[c]cc1 + [H],112.9

CN(C)CS(=O)(=O)NCCl

bond,radicals formed,enthalpy of homolysis (kcal/mol)
N-S,CN(C)C[S](=O)=O + [NH]CCl,65.8
C-S,[CH2]N(C)C + O=[S](=O)NCCl,66.5
C-N,[CH3] + C[N]CS(=O)(=O)NCCl,78.8
C-Cl,[CH2]NS(=O)(=O)CN(C)C + [Cl],80.0
C-N,C[N]C + [CH2]S(=O)(=O)NCCl,81.0
C-N,CN(C)CS([NH])(=O)=O + [CH2]Cl,88.7
C-H,CN(C)[CH]S(=O)(=O)NCCl + [H],89.6
C-H,[CH2]N(C)CS(=O)(=O)NCCl + [H],90.3
C-H,CN(C)CS(=O)(=O)N[CH]Cl + [H],96.2
N-H,CN(C)CS(=O)(=O)[N]CCl + [H],103.2

CN(C)CS(=O)(=O)NCF

bond,radicals formed,enthalpy of homolysis (kcal/mol)
N-S,CN(C)C[S](=O)=O + [NH]CF,67.5
C-S,[CH2]N(C)C + O=[S](=O)NCF,68.3
C-N,[CH3] + C[N]CS(=O)(=O)NCF,80.3
C-N,C[N]C + [CH2]S(=O)(=O)NCF,82.6
C-H,CN(C)[CH]S(=O)(=O)NCF + [H],91.4
C-H,[CH2]N(C)CS(=O)(=O)NCF + [H],94.2
C-N,CN(C)CS([NH])(=O)=O + [CH2]F,97.0
C-H,CN(C)CS(=O)(=O)N[CH]F + [H],100.8
N-H,CN(C)CS(=O)(=O)[N]CF + [H],106.5
C-F,[CH2]NS(=O)(=O)CN(C)C + [F],113.2